**Isomers (calculated, isolated molecules, 298.15 K, from a machine-learned potential, ±0.3 kcal/mol)**

**C13H16N4O2S**

isomer: relative enthalpy (kcal/mol)
- c1nc(O[C@H]2CC[C@@H]3CSCC[C@H]3O2)cc2n[nH]nc12: 7.1
- c1nc(O[C@H]2CC[C@H]3CSCC[C@@H]3O2)cc2n[nH]nc12: 0.0
- c1nc(O[C@H]2CC[C@H]3CSCC[C@H]3O2)cc2n[nH]nc12: 5.7
- c1nc(O[C@H]2CC[C@@H]3CSCC[C@@H]3O2)cc2n[nH]nc12: 4.7

**C9H13NO**

- C#CCC(=O)/N=C/C(C)(C)C: 0.0
- C#CCC(=O)/N=C\C(C)(C)C: 2.5